Computed positions (Å), a relaxed molecule. Atoms in the order of the SMILES, hydrogens last

## COC/C=C/C=C/C=C\S(C)(=O)=O

27
COC/C=C/C=C/C=C\S(C)(=O)=O
C -1.535 -1.474 -4.615
O -1.155 -1.334 -3.265
C -1.772 -2.297 -2.455
C -1.378 -2.112 -1.030
C -0.553 -1.150 -0.590
C -0.204 -1.000 0.804
C 0.609 -0.028 1.267
C 0.914 0.085 2.675
C 1.633 1.041 3.292
S 2.379 2.416 2.495
C 1.033 3.539 2.265
O 3.283 3.000 3.441
O 2.842 2.037 1.192
H -1.021 -0.701 -5.177
H -2.615 -1.350 -4.734
H -1.248 -2.455 -5.006
H -1.495 -3.308 -2.786
H -2.865 -2.227 -2.544
H -1.807 -2.817 -0.327
H -0.128 -0.453 -1.300
H -0.631 -1.713 1.504
H 1.056 0.677 0.580
H 0.501 -0.692 3.309
H 1.792 1.036 4.360
H 0.282 3.065 1.637
H 0.625 3.808 3.236
H 1.453 4.411 1.769